**Conformers (computed, gas phase, atoms numbered as in the SMILES, hydrogens last, from a machine-learned potential, ±0.1 kcal/mol)**

CC(=O)O/C=C/[C@@H](O)[N+](=O)[O-]:

conformer,shape,ΔE (kcal/mol)
1,C1-C2-O4-C5 178°; C2-O4-C5-C6 178°; C5-C6-C7-O8 4°; C6-C7-O8-H18 82°; C6-C7-N9-O10 -102°,0.00
2,C1-C2-O4-C5 179°; C2-O4-C5-C6 179°; C5-C6-C7-O8 125°; C6-C7-O8-H18 72°; C6-C7-N9-O10 88°,0.35
3,C1-C2-O4-C5 -179°; C2-O4-C5-C6 178°; C5-C6-C7-O8 126°; C6-C7-O8-H18 72°; C6-C7-N9-O10 -89°,0.81
4,C1-C2-O4-C5 177°; C2-O4-C5-C6 -4°; C5-C6-C7-O8 3°; C6-C7-O8-H18 92°; C6-C7-N9-O10 -105°; hydrogen bond O8-H···O10 2.01 Å,2.78

CC(=O)O/C=C\[C@@H](O)[N+](=O)[O-]:

conformer,shape,ΔE (kcal/mol)
1,C1-C2-O4-C5 -179°; C2-O4-C5-C6 -179°; C5-C6-C7-O8 131°; C6-C7-O8-H18 73°; C6-C7-N9-O10 86°,0.00
2,C1-C2-O4-C5 179°; C2-O4-C5-C6 -178°; C5-C6-C7-O8 -34°; C6-C7-O8-H18 49°; C6-C7-N9-O10 -96°,0.21
3,C1-C2-O4-C5 177°; C2-O4-C5-C6 72°; C5-C6-C7-O8 -84°; C6-C7-O8-H18 45°; C6-C7-N9-O10 70°; hydrogen bond O8-H···O3 1.89 Å,0.89
4,C1-C2-O4-C5 -180°; C2-O4-C5-C6 -179°; C5-C6-C7-O8 -122°; C6-C7-O8-H18 64°; C6-C7-N9-O10 88°,1.42